Bonds broken and formed (calculated, gas phase, 298.15 K, bond dissociation enthalpies in kJ/mol, ±2 kJ/mol)

CC(C)(C)c1coc(O)n1 + ClCl (chlorine) -> CC(C)(CCl)c1coc(O)n1 + Cl (hydrogen chloride)
Broken: C-H in CC(C)(C)c1coc(O)n1 430, Cl-Cl in ClCl (chlorine) 242
Formed: C-Cl in CC(C)(CCl)c1coc(O)n1 361, H-Cl in Cl (hydrogen chloride) 431
ΔH = 672 - 792 = -120 kJ/mol

NC(=O)CC(=O)c1ccccc1C(N)=O + C (methane) -> CCC(N)=O + NC(=O)c1ccccc1C=O
Broken: C-C in NC(=O)CC(=O)c1ccccc1C(N)=O 346, C-H in C (methane) 438
Formed: C-C in CCC(N)=O 362, C-H in NC(=O)c1ccccc1C=O 377
ΔH = 784 - 739 = 45 kJ/mol